## Heats of reaction, calculated (gas phase, 298.15 K, ±0.02 to 0.05 eV)

{"reaction": "OCC=Cc1nnns1 + O = OCCC(O)c1nnns1", "type": "addition of water to the C=C bond", "heat_of_reaction_ev": -0.482}
{"reaction": "OCC=Cc1nnns1 + [H][H] = OCCCc1nnns1", "type": "hydrogenation of the C=C bond", "heat_of_reaction_ev": -1.236}
{"reaction": "OCC=Cc1nnns1 + Br = OCC(Br)Cc1nnns1", "type": "addition of hydrogen bromide to the C=C bond", "heat_of_reaction_ev": -0.787}
{"reaction": "OCC=Cc1nnns1 + O = OCC(O)Cc1nnns1", "type": "addition of water to the C=C bond", "heat_of_reaction_ev": -0.560}
{"reaction": "OCC=Cc1nnns1 + C=CC=C = OCC1CC=CCC1c1nnns1", "type": "Diels-Alder reaction with 1,3-butadiene", "heat_of_reaction_ev": -1.790}
{"reaction": "OCC=Cc1nnns1 + ClCl = OC(Cl)C=Cc1nnns1 + Cl", "type": "chlorination of a saturated carbon", "heat_of_reaction_ev": -1.382}
{"reaction": "OCC=Cc1nnns1 + C = CC=Cc1nnns1 + CO", "type": "exchange of groups with methane", "heat_of_reaction_ev": 0.178}
{"reaction": "OCC=Cc1nnns1 + Br = OCCC(Br)c1nnns1", "type": "addition of hydrogen bromide to the C=C bond", "heat_of_reaction_ev": -0.577}
{"reaction": "OCCC(CNC1CCSc2ccccc21)Sc1nn[nH]n1 + C = CCCO + c1ccc2c(c1)SCCC2NCCSc1nn[nH]n1", "type": "exchange of groups with methane", "heat_of_reaction_ev": 0.362}
{"reaction": "OCCC(CNC1CCSc2ccccc21)Sc1nn[nH]n1 + OO = O=S(c1nn[nH]n1)C(CCO)CNC1CCSc2ccccc21 + O", "type": "oxidation of the sulfur atom with hydrogen peroxide", "heat_of_reaction_ev": -1.741}
{"reaction": "OCCC(CNC1CCSc2ccccc21)Sc1nn[nH]n1 + OO = O=S1CCC(NCC(CCO)Sc2nn[nH]n2)c2ccccc21 + O", "type": "oxidation of the sulfur atom with hydrogen peroxide", "heat_of_reaction_ev": -1.935}
{"reaction": "OCCC(CNC1CCSc2ccccc21)Sc1nn[nH]n1 + ClCl = OCCC(CNC1CCSc2ccc(Cl)cc21)Sc1nn[nH]n1 + Cl", "type": "chlorination of the aromatic ring", "heat_of_reaction_ev": -1.166}
{"reaction": "OCCC(CNC1CCSc2ccccc21)Sc1nn[nH]n1 + C = CCNC1CCSc2ccccc21 + OCCCSc1nn[nH]n1", "type": "exchange of groups with methane", "heat_of_reaction_ev": 0.232}
{"reaction": "OCCC(CNC1CCSc2ccccc21)Sc1nn[nH]n1 + O[N+](=O)[O-] = O=[N+]([O-])c1ccc2c(c1)SCCC2NCC(CCO)Sc1nn[nH]n1 + O", "type": "nitration of the aromatic ring with nitric acid", "heat_of_reaction_ev": -1.198}
{"reaction": "OCCC(CNC1CCSc2ccccc21)Sc1nn[nH]n1 = C=CC(CNC1CCSc2ccccc21)Sc1nn[nH]n1 + O", "type": "loss of water", "heat_of_reaction_ev": 0.569}
{"reaction": "OCCC(CNC1CCSc2ccccc21)Sc1nn[nH]n1 + ClCl = OCCC(CNC1CCSc2cccc(Cl)c21)Sc1nn[nH]n1 + Cl", "type": "chlorination of the aromatic ring", "heat_of_reaction_ev": -1.236}
{"reaction": "OCCC(CO)CC1CCC(F)CC1 + C = CC(CCO)CC1CCC(F)CC1 + CO", "type": "exchange of groups with methane", "heat_of_reaction_ev": 0.307}
{"reaction": "OCCC(CO)CC1CCC(F)CC1 + C = CCCO + OCCCC1CCC(F)CC1", "type": "exchange of groups with methane", "heat_of_reaction_ev": 0.220}
{"reaction": "OCCC(CO)CC1CCC(F)CC1 + ClCl = OCCC(CO)CC1CCC(F)CC1Cl + Cl", "type": "chlorination of a saturated carbon", "heat_of_reaction_ev": -1.184}
{"reaction": "OCCC(CO)CC1CCC(F)CC1 = O=CCC(CO)CC1CCC(F)CC1 + [H][H]", "type": "loss of hydrogen from the alcohol", "heat_of_reaction_ev": 0.812}
{"reaction": "OCCC(CO)CC1CCC(F)CC1 = C=C(CCO)CC1CCC(F)CC1 + O", "type": "loss of water", "heat_of_reaction_ev": 0.254}
{"reaction": "OCCC(CO)CC1CCC(F)CC1 = C=CC(CO)CC1CCC(F)CC1 + O", "type": "loss of water", "heat_of_reaction_ev": 0.391}
{"reaction": "OCCC(CO)CC1CCC(F)CC1 = O=CC(CCO)CC1CCC(F)CC1 + [H][H]", "type": "loss of hydrogen from the alcohol", "heat_of_reaction_ev": 0.812}
{"reaction": "OCCC(CO)CC1CCC(F)CC1 + ClCl = OCCC(CO)C(Cl)C1CCC(F)CC1 + Cl", "type": "chlorination of a saturated carbon", "heat_of_reaction_ev": -1.216}
{"reaction": "OCCC(Cl)N(CO)c1nnon1 + C = CC(Cl)N(CO)c1nnon1 + CCO", "type": "exchange of groups with methane", "heat_of_reaction_ev": 0.144}
{"reaction": "OCCC(Cl)N(CO)c1nnon1 + O = OCCC(O)N(CO)c1nnon1 + Cl", "type": "exchange of chlorine for hydroxyl", "heat_of_reaction_ev": -0.026}
{"reaction": "OCCC(Cl)N(CO)c1nnon1 + C = CCC(Cl)N(CO)c1nnon1 + CO", "type": "exchange of groups with methane", "heat_of_reaction_ev": 0.264}
{"reaction": "OCCC(Cl)N(CO)c1nnon1 = OCC=CN(CO)c1nnon1 + Cl", "type": "loss of hydrogen chloride", "heat_of_reaction_ev": 0.652}
{"reaction": "OCCC(Cl)N(CO)c1nnon1 + ClCl = OCCC(Cl)N(c1nnon1)C(O)Cl + Cl", "type": "chlorination of a saturated carbon", "heat_of_reaction_ev": -1.288}
{"reaction": "OCCC(Cl)N(CO)c1nnon1 = O=CCC(Cl)N(CO)c1nnon1 + [H][H]", "type": "loss of hydrogen from the alcohol", "heat_of_reaction_ev": 0.805}
{"reaction": "OCCC(Cl)N(CO)c1nnon1 + ClCl = OCC(Cl)C(Cl)N(CO)c1nnon1 + Cl", "type": "chlorination of a saturated carbon", "heat_of_reaction_ev": -1.215}
{"reaction": "OCCC(Cl)N(CO)c1nnon1 = O=CN(c1nnon1)C(Cl)CCO + [H][H]", "type": "loss of hydrogen from the alcohol", "heat_of_reaction_ev": 0.490}